# Acidities, computed (gas phase, 298.15 K, machine-learned potential, ±1.8 kJ/mol)

## COC(O)CO

| ion formed | atom | deprotonation enthalpy (kJ/mol) |
| --- | --- | --- |
| COC([O-])CO | O | 1492.6 |
| COC(O)C[O-] | O | 1511.5 |

## COC(O)CP(C)C

| ion formed | atom | deprotonation enthalpy (kJ/mol) |
| --- | --- | --- |
| COC([O-])CP(C)C | O | 1510.8 |